Computed enthalpies of homolysis (isolated molecules, 298.15 K, ±0.02 eV)

**OCc1ncc(Cl)s1**

bond: radicals formed | enthalpy of homolysis (eV)
C-O: [OH] + [CH2]c1ncc(Cl)s1 | 3.467
C-C: [CH2]O + Clc1cn[c]s1 | 4.327
C-Cl: OCc1nc[c]s1 + [Cl] | 4.233
O-H: [O]Cc1ncc(Cl)s1 + [H] | 4.592
C-H: O[CH]c1ncc(Cl)s1 + [H] | 3.412
C-H: OCc1n[c]c(Cl)s1 + [H] | 5.049

**OCc1nccnn1**

C-O: [OH] + [CH2]c1nccnn1 | 3.689
C-C: [CH2]O + [c]1nccnn1 | 4.380
O-H: [O]Cc1nccnn1 + [H] | 4.718
C-H: O[CH]c1nccnn1 + [H] | 3.457
C-H: OCc1n[c]cnn1 + [H] | 4.581
C-H: OCc1nc[c]nn1 + [H] | 4.761

**OCc1ncno1**

C-O: [OH] + [CH2]c1ncno1 | 3.606
C-C: [CH2]O + [c]1ncno1 | 4.714
O-H: [O]Cc1ncno1 + [H] | 4.693
C-H: O[CH]c1ncno1 + [H] | 3.568
C-H: OCc1n[c]no1 + [H] | 5.170

**OCc1ncon1**

C-O: [OH] + [CH2]c1ncon1 | 3.652
C-C: [CH2]O + [c]1ncon1 | 4.683
O-H: [O]Cc1ncon1 + [H] | 4.660
C-H: O[CH]c1ncon1 + [H] | 3.625
C-H: OCc1n[c]on1 + [H] | 5.164